Relaxed molecules: calculated positions (Å); atoms in the order of the SMILES, hydrogens last

CN(C)[C@@H](F)Cc1ccc(N)cc1

Bonds of each atom but hydrogen, with their lengths:
C1: N2 1.456, H14 1.089, H15 1.095, H16 1.086
N2: C1 1.456, C3 1.455, C4 1.415
C3: N2 1.455, H17 1.090, H18 1.096, H19 1.088
C4: N2 1.415, F5 1.423, C6 1.518, H20 1.091
F5: C4 1.423
C6: C4 1.518, C7 1.505, H21 1.090, H22 1.091
C7: C6 1.505, C8 1.395, C13 1.393
C8: C7 1.395, C9 1.387, H23 1.082
C9: C8 1.387, C10 1.396, H24 1.082
C10: C9 1.396, N11 1.399, C12 1.395
N11: C10 1.399, H25 1.006, H26 1.008
C12: C10 1.395, C13 1.389, H27 1.081
C13: C7 1.393, C12 1.389, H28 1.082

Aromatic bonds: C7:C8, C7:C13, C8:C9, C9:C10, C10:C12, C12:C13

C4 [C@@H]: H20, F5, C6 clockwise seen from N2

atom x y z
C1 3.427 0.188 -1.141
N2 2.156 0.369 -1.827
C3 2.207 -0.176 -3.175
C4 1.020 -0.079 -1.112
F5 1.046 -1.491 -0.938
C6 0.865 0.532 0.269
C7 -0.498 0.284 0.856
C8 -0.825 -0.942 1.436
C9 -2.088 -1.176 1.959
C10 -3.069 -0.183 1.918
N11 -4.360 -0.438 2.393
C12 -2.752 1.045 1.338
C13 -1.483 1.268 0.818
H14 4.215 0.612 -1.762
H15 3.659 -0.867 -0.960
H16 3.428 0.717 -0.193
H17 1.248 -0.017 -3.668
H18 2.429 -1.249 -3.186
H19 2.976 0.345 -3.741
H20 0.134 0.109 -1.721
H21 1.046 1.603 0.182
H22 1.633 0.112 0.920
H23 -0.081 -1.727 1.473
H24 -2.319 -2.136 2.402
H25 -4.401 -1.150 3.102
H26 -4.859 0.388 2.683
H27 -3.498 1.826 1.296
H28 -1.256 2.232 0.381

O=P(O)(O)OCC(F)F

Bonds of each atom but hydrogen, with their lengths:
O1: P2 1.455
P2: O1 1.455, O3 1.572, O4 1.568, O5 1.593
O3: P2 1.572, H10 0.963
O4: P2 1.568, H11 0.960
O5: P2 1.593, C6 1.420
C6: O5 1.420, C7 1.507, H12 1.089, H13 1.087
C7: C6 1.507, F8 1.350, F9 1.368, H14 1.088
F8: C7 1.350
F9: C7 1.368

Double bond: O1=P2

atom x y z
O1 -0.823 0.043 -2.021
P2 -0.668 0.990 -0.927
O3 0.615 1.898 -0.918
O4 -1.754 2.113 -0.791
O5 -0.706 0.294 0.505
C6 -0.275 -1.052 0.642
C7 1.159 -1.063 1.105
F8 1.560 -2.340 1.279
F9 1.953 -0.513 0.136
H10 1.423 1.375 -0.880
H11 -2.562 1.870 -1.249
H12 -0.356 -1.589 -0.302
H13 -0.897 -1.525 1.398
H14 1.330 -0.504 2.023

COc1ccc([C@@H]2COC(=O)[C@@H]2C#N)cc1

Bonds of each atom but hydrogen, with their lengths:
C1: O2 1.415, H17 1.093, H18 1.091, H19 1.085
O2: C1 1.415, C3 1.356
C3: O2 1.356, C4 1.392, C16 1.397
C4: C3 1.392, C5 1.393, H20 1.078
C5: C4 1.393, C6 1.391, H21 1.082
C6: C5 1.391, C7 1.501, C15 1.399
C7: C6 1.501, C8 1.525, C12 1.543, H22 1.092
C8: C7 1.525, O9 1.438, H23 1.086, H24 1.090
O9: C8 1.438, C10 1.350
C10: O9 1.350, O11 1.191, C12 1.539
O11: C10 1.191
C12: C7 1.543, C10 1.539, C13 1.461, H25 1.086
C13: C12 1.461, N14 1.157
N14: C13 1.157
C15: C6 1.399, C16 1.382, H26 1.082
C16: C3 1.397, C15 1.382, H27 1.080

Double bond: C10=O11
Triple bond: C13#N14
Aromatic bonds: C3:C4, C3:C16, C4:C5, C5:C6, C6:C15, C15:C16

atom x y z
C1 -1.707 1.402 -4.012
O2 -0.487 0.734 -3.750
C3 -0.250 0.365 -2.467
C4 -1.126 0.588 -1.408
C5 -0.778 0.170 -0.126
C6 0.432 -0.469 0.125
C7 0.842 -0.914 1.499
C8 -0.214 -1.666 2.303
O9 0.251 -1.629 3.663
C10 1.088 -0.587 3.853
O11 1.603 -0.333 4.896
C12 1.258 0.164 2.521
C13 0.381 1.333 2.519
N14 -0.344 2.235 2.511
C15 1.295 -0.689 -0.954
C16 0.966 -0.281 -2.233
H17 -1.777 2.332 -3.443
H18 -2.562 0.767 -3.777
H19 -1.702 1.627 -5.073
H20 -2.071 1.084 -1.560
H21 -1.470 0.373 0.680
H22 1.708 -1.573 1.403
H23 -0.310 -2.708 2.013
H24 -1.189 -1.181 2.256
H25 2.288 0.493 2.416
H26 2.240 -1.190 -0.788
H27 1.632 -0.450 -3.066

CS[C@@H](C=O)/C=C/C(C)C

Bonds of each atom but hydrogen, with their lengths:
C1: S2 1.803, H11 1.087, H12 1.087, H13 1.088
S2: C1 1.803, C3 1.826
C3: S2 1.826, C4 1.506, C6 1.493, H14 1.089
C4: C3 1.506, O5 1.208, H15 1.105
O5: C4 1.208
C6: C3 1.493, C7 1.333, H16 1.084
C7: C6 1.333, C8 1.502, H17 1.086
C8: C7 1.502, C9 1.521, C10 1.529, H18 1.095
C9: C8 1.521, H19 1.090, H20 1.091, H21 1.089
C10: C8 1.529, H22 1.090, H23 1.090, H24 1.089

Double bonds: C4=O5, C6=C7

C3 [C@@H]: H14, C4, C6 clockwise seen from S2
C6=C7 E: C3 and C8 on opposite sides

atom x y z
C1 -3.752 -1.469 -0.830
S2 -2.527 -0.149 -0.915
C3 -1.021 -1.103 -0.521
C4 -0.840 -2.034 -1.691
O5 -1.134 -3.206 -1.673
C6 0.122 -0.152 -0.387
C7 0.838 -0.028 0.731
C8 1.993 0.907 0.948
C9 2.342 1.740 -0.276
C10 1.704 1.805 2.151
H11 -3.531 -2.263 -1.538
H12 -4.707 -1.014 -1.082
H13 -3.803 -1.877 0.177
H14 -1.186 -1.679 0.388
H15 -0.464 -1.550 -2.610
H16 0.355 0.444 -1.262
H17 0.567 -0.640 1.586
H18 2.860 0.287 1.200
H19 2.594 1.114 -1.132
H20 1.506 2.382 -0.557
H21 3.196 2.381 -0.062
H22 0.850 2.450 1.944
H23 2.564 2.437 2.373
H24 1.475 1.217 3.039

CO/C(C)=N\C[C@@H]1CO1

Bonds of each atom but hydrogen, with their lengths:
C1: O2 1.421, H10 1.090, H11 1.089, H12 1.084
O2: C1 1.421, C3 1.360
C3: O2 1.360, C4 1.498, N5 1.268
C4: C3 1.498, H13 1.083, H14 1.090, H15 1.089
N5: C3 1.268, C6 1.453
C6: N5 1.453, C7 1.509, H16 1.091, H17 1.090
C7: C6 1.509, C8 1.460, O9 1.429, H18 1.085
C8: C7 1.460, O9 1.436, H19 1.082, H20 1.081
O9: C7 1.429, C8 1.436

Double bond: C3=N5

C3=N5 Z: O2 and C6 on the same side

atom x y z
C1 -1.545 -1.783 0.541
O2 -1.300 -0.384 0.582
C3 -0.863 0.216 -0.557
C4 -1.331 -0.341 -1.866
N5 -0.136 1.254 -0.521
C6 0.352 1.665 0.784
C7 1.634 0.948 1.131
C8 2.540 0.421 0.115
O9 1.693 -0.456 0.874
H10 -0.636 -2.320 0.272
H11 -2.348 -2.035 -0.150
H12 -1.840 -2.062 1.546
H13 -0.997 0.321 -2.656
H14 -2.418 -0.419 -1.887
H15 -0.921 -1.335 -2.036
H16 0.570 2.733 0.748
H17 -0.373 1.492 1.580
H18 2.059 1.230 2.089
H19 2.261 0.521 -0.926
H20 3.595 0.333 0.334

CC(=O)NC[C@@H](O)[C@@H](O)[S@](C)=O

Bonds of each atom but hydrogen, with their lengths:
C1: C2 1.505, H13 1.087, H14 1.089, H15 1.086
C2: C1 1.505, O3 1.231, N4 1.347
O3: C2 1.231
N4: C2 1.347, C5 1.450, H16 1.005
C5: N4 1.450, C6 1.520, H17 1.087, H18 1.089
C6: C5 1.520, O7 1.410, C8 1.531, H19 1.098
O7: C6 1.410, H20 0.971
C8: C6 1.531, O9 1.396, S10 1.825, H21 1.097
O9: C8 1.396, H22 0.977
S10: C8 1.825, C11 1.788, O12 1.498
C11: S10 1.788, H23 1.085, H24 1.088, H25 1.088
O12: S10 1.498

Double bonds: C2=O3, S10=O12

C6 [C@@H]: H19, O7, C8 clockwise seen from C5
C8 [C@@H]: H21, O9, S10 clockwise seen from C6

atom x y z
C1 0.037 -3.023 1.471
C2 -0.337 -2.172 0.288
O3 0.319 -2.210 -0.753
N4 -1.417 -1.381 0.440
C5 -1.869 -0.461 -0.585
C6 -1.256 0.922 -0.438
O7 -1.595 1.384 0.850
C8 0.263 0.880 -0.625
O9 0.669 0.267 -1.812
S10 0.870 2.597 -0.739
C11 2.588 2.212 -0.428
O12 0.347 3.292 0.480
H13 0.196 -4.041 1.126
H14 0.980 -2.659 1.876
H15 -0.716 -3.015 2.254
H16 -1.805 -1.279 1.361
H17 -1.631 -0.885 -1.557
H18 -2.950 -0.365 -0.498
H19 -1.684 1.559 -1.223
H20 -1.095 2.203 0.996
H21 0.722 0.439 0.268
H22 0.633 -0.695 -1.645
H23 3.153 3.135 -0.511
H24 2.913 1.492 -1.176
H25 2.668 1.808 0.579

NC(=O)[C@@H]1C[C@@H]1/C=C\c1ccc(Cl)cc1

Bonds of each atom but hydrogen, with their lengths:
N1: C2 1.360, H16 1.004, H17 1.000
C2: N1 1.360, O3 1.218, C4 1.490
O3: C2 1.218
C4: C2 1.490, C5 1.499, C6 1.533, H18 1.081
C5: C4 1.499, C6 1.496, H19 1.081, H20 1.077
C6: C4 1.533, C5 1.496, C7 1.475, H21 1.081
C7: C6 1.475, C8 1.342, H22 1.083
C8: C7 1.342, C9 1.470, H23 1.083
C9: C8 1.470, C10 1.399, C15 1.398
C10: C9 1.399, C11 1.388, H24 1.082
C11: C10 1.388, C12 1.389, H25 1.080
C12: C11 1.389, Cl13 1.732, C14 1.388
Cl13: C12 1.732
C14: C12 1.388, C15 1.389, H26 1.079
C15: C9 1.398, C14 1.389, H27 1.081

Double bonds: C2=O3, C7=C8
Aromatic bonds: C9:C10, C9:C15, C10:C11, C11:C12, C12:C14, C14:C15

C7=C8 Z: C6 and C9 on the same side

atom x y z
N1 -2.924 -1.270 2.281
C2 -2.933 -0.283 1.346
O3 -3.742 -0.260 0.436
C4 -1.882 0.758 1.527
C5 -2.078 2.072 0.832
C6 -1.026 1.143 0.315
C7 -1.205 0.479 -0.990
C8 -0.237 -0.114 -1.705
C9 1.162 -0.319 -1.302
C10 2.179 -0.212 -2.256
C11 3.511 -0.412 -1.921
C12 3.836 -0.738 -0.611
Cl13 5.493 -1.000 -0.181
C14 2.849 -0.873 0.356
C15 1.521 -0.666 0.004
H16 -3.571 -2.030 2.171
H17 -2.208 -1.331 2.977
H18 -1.369 0.762 2.479
H19 -2.984 2.143 0.247
H20 -1.767 2.964 1.349
H21 -0.006 1.387 0.575
H22 -2.203 0.513 -1.408
H23 -0.496 -0.474 -2.693
H24 1.922 0.039 -3.277
H25 4.291 -0.320 -2.663
H26 3.120 -1.150 1.363
H27 0.750 -0.807 0.749

CC(=O)OCC[C@@H](Cl)Cc1ccccc1

Bonds of each atom but hydrogen, with their lengths:
C1: C2 1.499, H16 1.084, H17 1.090, H18 1.087
C2: C1 1.499, O3 1.205, O4 1.348
O3: C2 1.205
O4: C2 1.348, C5 1.439
C5: O4 1.439, C6 1.515, H19 1.087, H20 1.087
C6: C5 1.515, C7 1.518, H21 1.091, H22 1.092
C7: C6 1.518, Cl8 1.802, C9 1.525, H23 1.089
Cl8: C7 1.802
C9: C7 1.525, C10 1.506, H24 1.091, H25 1.089
C10: C9 1.506, C11 1.397, C15 1.393
C11: C10 1.397, C12 1.390, H26 1.083
C12: C11 1.390, C13 1.392, H27 1.082
C13: C12 1.392, C14 1.390, H28 1.080
C14: C13 1.390, C15 1.391, H29 1.081
C15: C10 1.393, C14 1.391, H30 1.082

Double bond: C2=O3
Aromatic bonds: C10:C11, C10:C15, C11:C12, C12:C13, C13:C14, C14:C15

C7 [C@@H]: H23, Cl8, C9 clockwise seen from C6

atom x y z
C1 -0.816 1.962 2.425
C2 -0.928 0.469 2.361
O3 -1.946 -0.145 2.164
O4 0.276 -0.116 2.522
C5 0.298 -1.543 2.335
C6 0.317 -1.866 0.855
C7 1.562 -1.349 0.157
Cl8 2.963 -2.399 0.584
C9 1.420 -1.279 -1.360
C10 0.458 -0.186 -1.743
C11 0.852 1.151 -1.642
C12 -0.035 2.178 -1.941
C13 -1.333 1.882 -2.346
C14 -1.734 0.556 -2.454
C15 -0.843 -0.469 -2.154
H16 -1.786 2.386 2.659
H17 -0.501 2.320 1.445
H18 -0.071 2.265 3.156
H19 1.208 -1.876 2.827
H20 -0.571 -1.982 2.818
H21 0.243 -2.945 0.711
H22 -0.562 -1.410 0.395
H23 1.825 -0.365 0.542
H24 1.077 -2.245 -1.734
H25 2.401 -1.087 -1.793
H26 1.863 1.385 -1.333
H27 0.287 3.208 -1.865
H28 -2.024 2.679 -2.580
H29 -2.740 0.317 -2.768
H30 -1.160 -1.500 -2.237